## Computed conformers (gas phase, atoms numbered as in the SMILES, hydrogens last, from a machine-learned potential, ±0.1 kcal/mol)

### C[C@@H](S)CCC(C)(C)C

conformer: shape | relative energy (kcal/mol)
1: C1-C2-S3-H14 60°; C1-C2-C4-C5 171°; C2-C4-C5-C6 -179°; C4-C5-C6-C7 -61° | 0.00
2: C1-C2-S3-H14 -49°; C1-C2-C4-C5 174°; C2-C4-C5-C6 -177°; C4-C5-C6-C7 61° | 0.13
3: C1-C2-S3-H14 64°; C1-C2-C4-C5 62°; C2-C4-C5-C6 174°; C4-C5-C6-C7 60° | 0.35
4: C1-C2-S3-H14 56°; C1-C2-C4-C5 -59°; C2-C4-C5-C6 -178°; C4-C5-C6-C7 -179° | 0.75
5: C1-C2-S3-H14 -61°; C1-C2-C4-C5 -59°; C2-C4-C5-C6 -177°; C4-C5-C6-C7 64° | 1.04

### N#Cc1ccc(COC(=O)O)cc1

1: C5-C6-C7-O8 77°; C6-C7-O8-C9 82°; C7-O8-C9-O10 3°; O8-C9-O11-H18 -180° | 0.00
2: C5-C6-C7-O8 -11°; C6-C7-O8-C9 178°; C7-O8-C9-O10 0°; O8-C9-O11-H18 -180° | 0.77
3: C5-C6-C7-O8 90°; C6-C7-O8-C9 -180°; C7-O8-C9-O10 0°; O8-C9-O11-H18 -180° | 1.08
4: C5-C6-C7-O8 86°; C6-C7-O8-C9 86°; C7-O8-C9-O10 3°; O8-C9-O11-H18 1° | 1.36
5: C5-C6-C7-O8 89°; C6-C7-O8-C9 -179°; C7-O8-C9-O10 0°; O8-C9-O11-H18 0° | 2.39

### C=C(Cc1nnno1)[C@@H]1C[C@H]([Si](C)(C)C)C[C@@](S)(C(F)F)C1

1: C1-C2-C3-C4 -135°; C2-C3-C4-N5 -107°; C1-C2-C9-C10 5°; C10-C11-Si12-C13 58°; C16-C17-S18-H42 61°; C2 on C9 equatorial; Si12 on C11 equatorial; S18 on C17 equatorial; C19 on C17 axial | 0.00
2: C1-C2-C3-C4 133°; C2-C3-C4-N5 110°; C1-C2-C9-C10 121°; C10-C11-Si12-C13 57°; C16-C17-S18-H42 61°; C2 on C9 equatorial; Si12 on C11 equatorial; S18 on C17 equatorial; C19 on C17 axial | 0.45
3: C1-C2-C3-C4 131°; C2-C3-C4-N5 103°; C1-C2-C9-C10 121°; C10-C11-Si12-C13 174°; C16-C17-S18-H42 60°; C2 on C9 equatorial; Si12 on C11 equatorial; S18 on C17 equatorial; C19 on C17 axial | 0.64
4: C1-C2-C3-C4 -114°; C2-C3-C4-N5 3°; C1-C2-C9-C10 54°; C10-C11-Si12-C13 -59°; C16-C17-S18-H42 179°; C2 on C9 equatorial; Si12 on C11 equatorial; S18 on C17 equatorial; C19 on C17 axial | 1.20
5: C1-C2-C3-C4 -18°; C2-C3-C4-N5 101°; C1-C2-C9-C10 -129°; C10-C11-Si12-C13 177°; C16-C17-S18-H42 60°; C2 on C9 equatorial; Si12 on C11 equatorial; S18 on C17 equatorial; C19 on C17 axial | 1.62

### C#CCCN(C=O)CC(F)(F)F

1: C2-C3-C4-N5 -62°; C3-C4-N5-C6 -77°; C4-N5-C6-O7 -1°; C4-N5-C8-C9 86°; N5-C8-C9-F10 60° | 0.00
2: C2-C3-C4-N5 58°; C3-C4-N5-C6 -97°; C4-N5-C6-O7 173°; C4-N5-C8-C9 87°; N5-C8-C9-F10 58° | 0.78
3: C2-C3-C4-N5 179°; C3-C4-N5-C6 75°; C4-N5-C6-O7 -3°; C4-N5-C8-C9 80°; N5-C8-C9-F10 -63° | 1.38
4: C2-C3-C4-N5 62°; C3-C4-N5-C6 84°; C4-N5-C6-O7 -176°; C4-N5-C8-C9 -85°; N5-C8-C9-F10 63° | 1.46
5: C2-C3-C4-N5 -180°; C3-C4-N5-C6 84°; C4-N5-C6-O7 178°; C4-N5-C8-C9 77°; N5-C8-C9-F10 172° | 1.96

### CNc1cc(/C=C/[C@@H]2CCCc3ccccc32)ccc1S(N)(=O)=O

1: C1-N2-C3-C4 10°; C4-C5-C6-C7 -16°; C6-C7-C8-C9 116°; C19-C20-S21-N22 111°; C20-S21-N22-H45 58°; hydrogen bond N2-H···O24 2.03 Å | 0.00
2: C1-N2-C3-C4 10°; C4-C5-C6-C7 -164°; C6-C7-C8-C9 -117°; C19-C20-S21-N22 111°; C20-S21-N22-H45 58°; hydrogen bond N2-H···O23 2.04 Å | 0.60
3: C1-N2-C3-C4 -10°; C4-C5-C6-C7 21°; C6-C7-C8-C9 119°; C19-C20-S21-N22 -105°; C20-S21-N22-H45 -140°; hydrogen bond N2-H···O24 2.01 Å | 1.72
4: C1-N2-C3-C4 10°; C4-C5-C6-C7 -23°; C6-C7-C8-C9 -9°; C19-C20-S21-N22 105°; C20-S21-N22-H45 -97°; hydrogen bond N2-H···O23 2.01 Å | 3.20
5: C1-N2-C3-C4 9°; C4-C5-C6-C7 -20°; C6-C7-C8-C9 -114°; C19-C20-S21-N22 -43°; C20-S21-N22-H45 141°; hydrogen bond N2-H···O24 1.91 Å | 3.72

### CNc1cc(/C=C\[C@@H]2CCCc3ccccc32)ccc1S(N)(=O)=O

1: C1-N2-C3-C4 10°; C4-C5-C6-C7 -37°; C6-C7-C8-C9 -127°; C19-C20-S21-N22 111°; C20-S21-N22-H45 58°; hydrogen bond N2-H···O24 2.04 Å | 0.00
2: C1-N2-C3-C4 10°; C4-C5-C6-C7 138°; C6-C7-C8-C9 -119°; C19-C20-S21-N22 111°; C20-S21-N22-H45 -68°; hydrogen bond N2-H···O24 2.03 Å | 1.05
3: C1-N2-C3-C4 10°; C4-C5-C6-C7 -137°; C6-C7-C8-C9 -111°; C19-C20-S21-N22 111°; C20-S21-N22-H45 58°; hydrogen bond N2-H···O23 2.04 Å | 1.62
4: C1-N2-C3-C4 10°; C4-C5-C6-C7 -137°; C6-C7-C8-C9 -110°; C19-C20-S21-N22 107°; C20-S21-N22-H45 -100°; hydrogen bond N2-H···O24 2.02 Å | 2.83
5: C1-N2-C3-C4 -11°; C4-C5-C6-C7 38°; C6-C7-C8-C9 -105°; C19-C20-S21-N22 -106°; C20-S21-N22-H45 99°; hydrogen bond N2-H···O24 2.01 Å | 2.87